Geometry (calculated, gas phase, Å, at the energy minimum)

Cc1cc(/C=N/c2c[nH]c(COC=O)c2/C=N\O)n[nH]1, C12H13N5O3

Rotational constants (GHz): 0.751, 0.131, 0.117

33
Cc1cc(/C=N/c2c[nH]c(COC=O)c2/C=N\O)n[nH]1 C12H13N5O3
C 0.2605 -6.2134 0.8173
C 0.8162 -4.8800 0.4571
C 0.2343 -3.6401 0.3491
C 1.2923 -2.7687 0.0034
C 1.2668 -1.3343 -0.2187
N 0.1818 -0.6674 -0.1116
C 0.2187 0.7019 -0.3857
C 1.0125 1.3971 -1.2740
N 0.6570 2.7111 -1.1936
C -0.3500 2.8877 -0.2862
C -0.9551 4.2271 -0.0918
O -1.8392 4.6082 -1.1887
C -1.2471 5.0790 -2.2761
O -0.0580 5.1690 -2.4588
C -0.6513 1.6439 0.2475
C -1.6375 1.2068 1.2286
N -2.0543 1.7501 2.3104
O -1.4461 2.9959 2.5567
N 2.4508 -3.4211 -0.1009
N 2.1334 -4.6939 0.1781
H 0.5952 -6.5265 1.8057
H -0.8247 -6.1671 0.8279
H 0.5600 -6.9762 0.0995
H -0.7978 -3.3820 0.4996
H 2.2263 -0.8704 -0.4597
H 1.7583 1.0550 -1.9687
H 0.9713 3.4552 -1.7953
H -1.5892 4.2267 0.7824
H -0.1893 4.9955 -0.0021
H -2.0005 5.3858 -3.0055
H -2.0594 0.2226 1.0678
H -1.7919 3.2118 3.4254
H 2.8562 -5.3892 0.1608

Cc1cc(C=O)cc2ccc(CO)c([C@@H](C)c3cncnc3Br)c12, C19H17BrN2O2

Rotational constants (GHz): 0.379, 0.144, 0.131

41
Cc1cc(C=O)cc2ccc(CO)c([C@@H](C)c3cncnc3Br)c12 C19H17BrN2O2
C 2.5415 1.3595 -0.4993
C 1.2892 1.3476 -1.3499
C 1.4693 1.8753 -2.6073
C 0.4303 2.0036 -3.5480
C 0.6881 2.5649 -4.8872
O 1.7730 2.9399 -5.2702
C -0.8316 1.6253 -3.1903
C -1.0819 1.0784 -1.9105
C -2.4162 0.7343 -1.6029
C -2.7228 0.2071 -0.3870
C -1.7089 -0.0631 0.5579
C -2.2094 -0.7297 1.8176
O -2.3059 -2.1438 1.6909
C -0.3764 0.2249 0.2830
C 0.6995 -0.1606 1.2980
C 0.7802 0.8664 2.4305
C 0.6113 -1.5915 1.7863
C 0.4728 -1.9411 3.1250
N 0.3911 -3.1980 3.5678
C 0.4577 -4.1383 2.6361
N 0.6530 -3.9467 1.3288
C 0.7390 -2.6949 0.9378
Br 1.0904 -2.4425 -0.9072
C -0.0291 0.8787 -0.9599
H 3.2709 2.0121 -0.9732
H 2.3747 1.7380 0.5052
H 2.9977 0.3713 -0.4266
H 2.4492 2.2257 -2.9028
H -0.1971 2.6257 -5.5455
H -1.6604 1.7393 -3.8793
H -3.1829 0.9162 -2.3439
H -3.7499 -0.0237 -0.1322
H -1.5677 -0.5548 2.6724
H -3.1889 -0.3065 2.0576
H -2.7767 -2.3387 0.8770
H 1.6439 -0.1366 0.7741
H -0.1197 0.8753 3.0434
H 1.6359 0.6734 3.0778
H 0.8866 1.8650 2.0108
H 0.4155 -1.1724 3.8849
H 0.3648 -5.1652 2.9603

Cc1cc(C=O)ccc1O[C@@H]1CC[C@@](/C(CO)=N\O)(C(F)F)C1, C16H19F2NO4

Rotational constants (GHz): 0.457, 0.151, 0.143

42
Cc1cc(C=O)ccc1O[C@@H]1CC[C@@](/C(CO)=N\O)(C(F)F)C1 C16H19F2NO4
C 0.4860 -0.2040 -2.8807
C -0.5801 0.6933 -2.3280
C -1.7785 0.9150 -2.9890
C -2.7724 1.7335 -2.4504
C -4.0306 1.9358 -3.1882
O -4.9472 2.6292 -2.8063
C -2.5643 2.3428 -1.2172
C -1.3762 2.1391 -0.5312
C -0.3878 1.3248 -1.0888
O 0.8128 1.0741 -0.5034
C 1.0138 1.4658 0.8587
C 2.4638 1.1629 1.1728
C 2.4976 -0.3606 1.2788
C 1.1026 -0.7662 1.8485
C 0.5011 -1.9265 1.0738
C -0.8995 -1.8508 0.5205
O -1.2853 -3.0017 -0.1823
N 1.0785 -3.0444 0.8560
O 2.3678 -3.1348 1.3971
C 1.2352 -1.2108 3.2985
F -0.0014 -1.4069 3.8344
F 1.8268 -0.2276 4.0330
C 0.2563 0.5358 1.7973
H 0.1938 -0.5841 -3.8569
H 0.6598 -1.0532 -2.2180
H 1.4328 0.3260 -2.9777
H -1.9494 0.4327 -3.9448
H -4.0964 1.3980 -4.1515
H -3.3417 2.9703 -0.8047
H -1.2298 2.6105 0.4281
H 0.7604 2.5181 0.9853
H 2.7129 1.6222 2.1295
H 3.1367 1.5513 0.4114
H 2.6250 -0.8023 0.2938
H 3.3076 -0.7227 1.9065
H -1.5819 -1.6733 1.3595
H -0.9742 -0.9887 -0.1470
H -0.5807 -3.6490 -0.0655
H 2.6327 -4.0215 1.1420
H 1.8129 -2.1212 3.4236
H 0.2351 0.9882 2.7883
H -0.7745 0.3808 1.4943

Cc1cc(C=O)ccc1O[C@@H]1CC[C@](/C(CO)=N\O)(C(F)F)C1, C16H19F2NO4

Rotational constants (GHz): 0.610, 0.114, 0.106

42
Cc1cc(C=O)ccc1O[C@@H]1CC[C@](/C(CO)=N\O)(C(F)F)C1 C16H19F2NO4
C -1.5910 2.7920 -1.2399
C -2.3078 2.1363 -0.0982
C -3.3305 2.7632 0.5955
C -3.9906 2.1374 1.6548
C -5.0671 2.8478 2.3630
O -5.6955 2.3955 3.2948
C -3.6180 0.8504 2.0288
C -2.5965 0.1973 1.3552
C -1.9478 0.8372 0.2963
O -0.9545 0.2809 -0.4422
C -0.4231 -0.9851 -0.0507
C 0.4808 -0.8385 1.1671
C 1.7183 -0.1713 0.5770
C 1.9400 -0.8883 -0.7757
C 2.9424 -2.0286 -0.6907
C 3.7786 -2.2318 0.5473
O 4.6066 -3.3610 0.4857
N 3.1882 -2.8672 -1.6218
O 2.4325 -2.6591 -2.7827
C 2.4736 0.1010 -1.8046
F 1.6048 1.1307 -1.9696
F 3.6378 0.6390 -1.3405
C 0.5248 -1.4203 -1.1629
H -1.7238 2.2236 -2.1602
H -1.9665 3.8009 -1.3949
H -0.5184 2.8382 -1.0551
H -3.6231 3.7670 0.3081
H -5.2814 3.8632 1.9820
H -4.1343 0.3734 2.8500
H -2.3116 -0.7982 1.6585
H -1.2390 -1.6964 0.0832
H 0.7164 -1.8341 1.5520
H 0.0257 -0.2626 1.9700
H 1.4946 0.8749 0.3768
H 2.5837 -0.1971 1.2316
H 3.1151 -2.3261 1.4114
H 4.3801 -1.3289 0.6967
H 4.5410 -3.7074 -0.4113
H 2.7428 -3.3627 -3.3577
H 2.6661 -0.3417 -2.7770
H 0.5372 -2.5052 -1.2259
H 0.1894 -1.0381 -2.1243

Cc1cc(C=O)nc(N(C/C=N/O)c2cscn2)c1, C12H12N4O2S

Rotational constants (GHz): 0.445, 0.232, 0.165

31
Cc1cc(C=O)nc(N(C/C=N/O)c2cscn2)c1 C12H12N4O2S
C 1.5308 2.9061 -2.2500
C 1.2158 1.5001 -1.8339
C 1.9484 0.4238 -2.3446
C 1.6272 -0.8438 -1.9050
C 2.3692 -2.0361 -2.3941
O 3.2715 -1.9865 -3.1968
N 0.6561 -1.1159 -1.0204
C -0.0562 -0.0949 -0.5484
N -1.0522 -0.4374 0.3609
C -1.0895 -1.8107 0.8563
C -0.0215 -2.0876 1.8686
N -0.3706 -2.3487 3.0648
O 0.7503 -2.5778 3.8721
C -1.8515 0.4976 1.0247
C -2.2096 0.4118 2.3460
S -3.2971 1.6711 2.7289
C -3.1812 2.2392 1.1180
N -2.4129 1.5422 0.3312
C 0.2028 1.2363 -0.9303
H 2.5121 3.2003 -1.8781
H 0.7936 3.6062 -1.8641
H 1.5542 2.9889 -3.3357
H 2.7499 0.5540 -3.0576
H 2.0243 -2.9888 -1.9596
H -2.0647 -1.9771 1.3063
H -0.9644 -2.4773 0.0071
H 1.0245 -2.0525 1.5783
H 0.3586 -2.7777 4.7251
H -1.8923 -0.3126 3.0764
H -3.7300 3.1077 0.7905
H -0.3955 2.0404 -0.5366